Reaction energies, computed (isolated molecules, 298.15 K, ±0.9 kcal/mol)

| reaction | type | ΔH (kcal/mol) | Gibbs energy of reaction (kcal/mol) |
| --- | --- | --- | --- |
| CN(C)c1cc(C(=O)O)ccc1C(F)(F)F + ClCl = CN(C)c1cc(C(=O)O)c(Cl)cc1C(F)(F)F + Cl | chlorination of the aromatic ring | -23.1 | -22.4 |
| CN(C)c1cc(C(=O)O)ccc1C(F)(F)F + C = Cc1ccc(C(=O)O)cc1N(C)C + FC(F)F | exchange of groups with methane | 1.6 | -0.1 |
| CN(C)c1cc(C(=O)O)ccc1C(F)(F)F + O[N+](=O)[O-] = CN(C)c1cc(C(=O)O)cc([N+](=O)[O-])c1C(F)(F)F + O | nitration of the aromatic ring with nitric acid | -20.2 | -18.4 |
| CN(C)c1cc(C(=O)O)ccc1C(F)(F)F + CN = CNC(=O)c1ccc(C(F)(F)F)c(N(C)C)c1 + O | condensation of the acid with methylamine | -6.1 | -5.4 |
| CN(C)c1cc(C(=O)O)ccc1C(F)(F)F + ClCl = CN(C)c1c(C(F)(F)F)ccc(C(=O)O)c1Cl + Cl | chlorination of the aromatic ring | -20.9 | -20.6 |
| CN(C)c1cc(C(=O)O)ccc1C(F)(F)F + CO = COC(=O)c1ccc(C(F)(F)F)c(N(C)C)c1 + O | esterification with methanol | -5.1 | -4.0 |
| CN(C)c1cc(C(=O)O)ccc1C(F)(F)F + O[N+](=O)[O-] = CN(C)c1c(C(F)(F)F)ccc(C(=O)O)c1[N+](=O)[O-] + O | nitration of the aromatic ring with nitric acid | -18.9 | -17.0 |
| CN(C)c1cc(C(=O)O)ccc1C(F)(F)F + ClCl = CN(CCl)c1cc(C(=O)O)ccc1C(F)(F)F + Cl | chlorination of a saturated carbon | -33.8 | -33.2 |